Tautomeric equilibria (computed, gas phase, 298.15 K, machine-learned potential, ±2 kJ/mol):

tautomer A: tautomer B | ΔH (A to B) (kJ/mol) | ΔG (A to B) (kJ/mol)
NC(Br)N=C(O)c1ccccc1: NC(Br)NC(=O)c1ccccc1 | -42 | -43
N=C(CO)N=C(O)c1ccccc1: NC(C=O)NC(=O)c1ccccc1 | -16 | -18
NC(=CO)N=C(O)c1ccccc1: NC(C=O)NC(=O)c1ccccc1 | -53 | -56
NC(C=O)N=C(O)c1ccccc1: NC(C=O)NC(=O)c1ccccc1 | -45 | -46
NC(CO)=NC(=O)c1ccccc1: NC(C=O)NC(=O)c1ccccc1 | 13 | 13
NC(CO)N=C(O)c1ccccc1: NC(CO)NC(=O)c1ccccc1 | -35 | -38
NC(Cl)N=C(O)c1ccccc1: NC(Cl)NC(=O)c1ccccc1 | -36 | -34